# Enthalpies of isomers of C8H14ClNO2S (calculated, isolated molecules, 298.15 K, machine-learned potential, ±1 kJ/mol)

isomer: enthalpy above the lowest of these (kJ/mol)
CO[C@@]1(Cl)NC[C@@]2(C)CCS[C@H]2O1: 0.0
CO[C@@]1(Cl)NC[C@]2(C)CCS[C@@H]2O1: 15.3
CO[C@@]1(Cl)NC[C@]2(C)CCS[C@H]2O1: 31.7
CO[C@@]1(Cl)NC[C@@]2(C)CCS[C@@H]2O1: 48.8